## Computed proton affinities (gas phase, 298.15 K, from a machine-learned potential, ±0.03 eV)

### CS(=O)(=O)c1ccc(C(N)=O)cc1C(=O)O

| ion formed | atom | proton affinity (eV) |
| --- | --- | --- |
| CS(=O)(=O)c1ccc(C(N)=O)cc1C(O)=[OH+] | O | 8.882 |
| CS(=O)(=[OH+])c1ccc(C(N)=O)cc1C(=O)O | O | 8.867 |
| CS(=O)(=O)c1ccc(C(N)=[OH+])cc1C(=O)O | O | 8.859 |

### CS(=O)(=O)c1ccc(C=O)c(C2CC2)c1

| ion formed | atom | proton affinity (eV) |
| --- | --- | --- |
| CS(=O)(=O)c1ccc(C=[OH+])c(C2CC2)c1 | O | 8.713 |
| CS(=O)(=[OH+])c1ccc(C=O)c(C2CC2)c1 | O | 8.496 |

### CSc1cc(Br)ccc1C(N)=O

| ion formed | atom | proton affinity (eV) |
| --- | --- | --- |
| CSc1cc(Br)ccc1C(N)=[OH+] | O | 9.427 |

### CSc1cc(C=O)ccc1Cc1ccccc1

| ion formed | atom | proton affinity (eV) |
| --- | --- | --- |
| C[SH+]c1cc(C=O)ccc1Cc1ccccc1 | S | 8.875 |
| CSc1cc(C=[OH+])ccc1Cc1ccccc1 | O | 8.830 |